Vibrations (calculated, gas phase, harmonic)

Cl[C@H]1C=CCCC1, C6H9Cl:

Harmonic vibrations (cm^-1): 107, 209, 255, 360, 438, 454, 541, 639, 733, 762, 848, 888, 907, 938, 995, 1021, 1064, 1079, 1117, 1165, 1177, 1256, 1264, 1291, 1359, 1373, 1386, 1398, 1432, 1478, 1487, 1502, 1698, 3014, 3025, 3048, 3071, 3099, 3103, 3105, 3160, 3186
Zero-point energy: 361.5 kJ/mol
Entropy at 298.15 K (vibrations below 60 cm^-1 counted as 60): 337.6 J/(mol K)
Rotational constants (GHz): 3.799, 1.695, 1.420

c1n[nH]c2c1CSCC2, C6H8N2S:

Harmonic vibrations (cm^-1): 88, 190, 265, 295, 326, 359, 458, 505, 649, 665, 680, 703, 723, 777, 855, 876, 920, 961, 988, 1025, 1124, 1161, 1186, 1191, 1212, 1229, 1265, 1296, 1321, 1380, 1389, 1454, 1468, 1479, 1484, 1542, 1640, 3030, 3042, 3051, 3076, 3099, 3120, 3246, 3679
Zero-point energy: 361.7 kJ/mol
Entropy at 298.15 K (vibrations below 60 cm^-1 counted as 60): 358.4 J/(mol K)
Rotational constants (GHz): 3.055, 1.151, 0.874

CC(=O)COC(=O)OCO, C5H8O5:

Harmonic vibrations (cm^-1): 30, 53, 67, 119, 158, 164, 247, 275, 353, 363, 455, 498, 519, 559, 660, 716, 783, 819, 865, 944, 992, 1009, 1077, 1102, 1138, 1152, 1260, 1301, 1316, 1336, 1387, 1398, 1424, 1457, 1471, 1476, 1486, 1524, 1782, 1785, 3050, 3081, 3095, 3122, 3159, 3170, 3186, 3801
Zero-point energy: 366.0 kJ/mol
Entropy at 298.15 K (vibrations below 60 cm^-1 counted as 60): 427.7 J/(mol K)
Rotational constants (GHz): 2.960, 0.719, 0.668

CC(=O)NCNS(=O)(=O)CC(N)=O, C5H11N3O4S:

Harmonic vibrations (cm^-1): 30, 38, 50, 77, 94, 112, 146, 189, 204, 268, 307, 309, 373, 407, 451, 482, 505, 523, 530, 563, 576, 602, 618, 629, 686, 705, 809, 851, 894, 901, 932, 1006, 1064, 1075, 1110, 1117, 1136, 1165, 1199, 1263, 1290, 1307, 1386, 1405, 1406, 1419, 1447, 1455, 1479, 1489, 1499, 1567, 1640, 1739, 1750, 3056, 3079, 3101, 3132, 3158, 3159, 3168, 3559, 3561, 3569, 3700
Zero-point energy: 493.5 kJ/mol
Entropy at 298.15 K (vibrations below 60 cm^-1 counted as 60): 497.2 J/(mol K)
Rotational constants (GHz): 0.982, 0.571, 0.431

NC[C@]1(O)C[C@H](OCCCl)C[C@H]1CCc1cnc(S(N)(=O)=O)s1, C13H22ClN3O4S2:

Harmonic vibrations (cm^-1): 10, 11, 21, 23, 30, 38, 58, 80, 90, 105, 121, 130, 140, 164, 202, 214, 233, 256, 268, 274, 290, 304, 316, 321, 337, 364, 386, 402, 424, 449, 454, 478, 510, 520, 552, 563, 571, 591, 611, 629, 643, 665, 693, 699, 703, 752, 782, 810, 849, 867, 868, 874, 890, 910, 948, 964, 977, 980, 1028, 1033, 1042, 1062, 1070, 1076, 1094, 1097, 1103, 1104, 1125, 1141, 1175, 1184, 1186, 1207, 1221, 1228, 1236, 1253, 1262, 1280, 1286, 1295, 1305, 1313, 1323, 1338, 1345, 1347, 1367, 1371, 1394, 1401, 1404, 1427, 1433, 1440, 1453, 1475, 1481, 1484, 1497, 1501, 1504, 1506, 1558, 1599, 1661, 3007, 3019, 3020, 3028, 3030, 3037, 3045, 3050, 3070, 3082, 3091, 3095, 3099, 3105, 3111, 3156, 3220, 3520, 3528, 3608, 3642, 3712
Zero-point energy: 959.4 kJ/mol
Entropy at 298.15 K (vibrations below 60 cm^-1 counted as 60): 699.1 J/(mol K)
Rotational constants (GHz): 0.330, 0.072, 0.065

NC[C@]1(O)C[C@H](OCCCl)C[C@@H]1CCc1cnc(S(N)(=O)=O)s1, C13H22ClN3O4S2:

Harmonic vibrations (cm^-1): 12, 14, 28, 30, 39, 49, 65, 80, 85, 115, 134, 143, 159, 182, 200, 207, 213, 223, 258, 269, 286, 311, 315, 317, 335, 364, 376, 385, 412, 446, 470, 477, 502, 504, 525, 538, 567, 592, 601, 624, 634, 669, 684, 696, 700, 762, 773, 788, 826, 851, 876, 879, 901, 906, 960, 964, 977, 995, 1024, 1035, 1049, 1071, 1074, 1079, 1089, 1099, 1099, 1121, 1131, 1152, 1160, 1169, 1184, 1207, 1213, 1216, 1237, 1242, 1263, 1277, 1280, 1290, 1314, 1318, 1332, 1339, 1340, 1347, 1365, 1384, 1387, 1406, 1416, 1425, 1439, 1450, 1454, 1478, 1482, 1486, 1492, 1496, 1508, 1514, 1556, 1583, 1670, 2982, 3016, 3017, 3019, 3037, 3040, 3040, 3056, 3057, 3063, 3096, 3099, 3106, 3110, 3111, 3165, 3222, 3515, 3553, 3597, 3676, 3707
Zero-point energy: 958.9 kJ/mol
Entropy at 298.15 K (vibrations below 60 cm^-1 counted as 60): 697.6 J/(mol K)
Rotational constants (GHz): 0.475, 0.064, 0.063